## Calculated isomers (isolated molecules, 298.15 K)

### C14H16S (±3 kJ/mol)

isomer: enthalpy above the lowest of these (kJ/mol)
- CS[C@@H]1C=C[C@H](Cc2ccccc2)C=C1: 0.0
- C=CC(C=C)S/C=C/c1ccc(C)cc1: 88.8
- C=C[C@H](S/C=C/c1ccccc1)C1CC1: 118.8
- C=C[C@H](C#CC)C[C@H](C=C)c1cccs1: 212.1
- C#CC[C@H](C=C)C[C@H](C=C)c1cccs1: 225.8

### C12H14N2O (±1 kJ/mol)

- CC(=O)C/C=C/C=N/c1ccc(N)cc1: 0.0
- CC(=O)C/C=C\C=N\c1ccc(N)cc1: 6.4
- CC(=O)C/C=C/C=N\c1ccc(N)cc1: 12.9
- CC(=O)C/C=C\C=N/c1ccc(N)cc1: 20.8

### C8H12N2O (±2 kJ/mol)

- N#C[C@H]1CCCC[C@@H]1C(N)=O: 0.0
- CC(=O)N[C@H]1CCC[C@H]1C#N: 30.3
- Nc1ccc([C@H](N)CO)cc1: 69.5
- N#C[C@]12CCC[C@@]1(O)NCC2: 78.2
- N[C@H](CO)Cc1ccncc1: 93.0
- CC(=O)[C@H]1CCN[C@H](C#N)C1: 98.2
- N#CCC(=O)NCC1CCC1: 128.0
- CN(C)c1cnccc1CO: 148.2

### C7H11NO (±0.8 kJ/mol)

- C#CC/C=C/OCCN: 0.0
- C#CC/C=C\OCCN: 3.0

### C13H20F2N6O3 (±1.4 kJ/mol)

- CC(=O)[C@H]1C[C@@H](N(C)C)N[C@@](OCOc2ccnnn2)(C(F)F)N1: 0.0
- CC(=O)[C@H]1C[C@@H](N(C)C)N[C@](OCOc2ccnnn2)(C(F)F)N1: 6.0
- CC(=O)[C@H]1C[C@H](N(C)C)N[C@@](OCOc2ccnnn2)(C(F)F)N1: 19.5

### C11H14FNO2 (±3 kJ/mol)

- Nc1ccc(CC(=O)C[C@H](O)CF)cc1: 0.0
- Nc1ccc([C@H](O)CC(=O)CCF)cc1: 5.7